Reaction enthalpies from bond strengths (calculated, isolated molecules, 298.15 K, bond dissociation enthalpies in kcal/mol, machine-learned potential, ±0.4 kcal/mol):

CN(C)C=CO + hydrogen ([H][H]) → water (O) + C=CN(C)C: ΔH -18.5 kcal/mol
  broken: O-C in CN(C)C=CO 108.6, H-H in hydrogen ([H][H]) 104.1
  formed: O-H in water (O) 118.6, C-H in C=CN(C)C 112.6

CCCC(=O)OCCN + hydrogen peroxide (OO) → water (O) + CCC(O)C(=O)OCCN: ΔH -65.0 kcal/mol
  broken: H-C in CCCC(=O)OCCN 94.1, O-O in hydrogen peroxide (OO) 50.1
  formed: H-O in water (O) 118.6, C-O in CCC(O)C(=O)OCCN 90.6

C#CCC=C=O + water (O) → O=C=CCO + acetylene (C#C): ΔH 13.6 kcal/mol
  broken: C-C in C#CCC=C=O 111.8, O-H in water (O) 118.6
  formed: C-O in O=C=CCO 83.6, C-H in acetylene (C#C) 133.2